Computed enthalpies of homolysis (gas phase, 298.15 K, ±0.5 kcal/mol):

**COC1COC(OC(C)=O)C1**

bond  radicals formed               enthalpy of homolysis (kcal/mol)
C-H   COC1[CH]C(OC(C)=O)OC1 + [H]   100.3
C-H   COC1CO[C](OC(C)=O)C1 + [H]    98.7
C-H   [CH2]C(=O)OC1CC(OC)CO1 + [H]  98.6
C-O   COC1COC([O])C1 + C[C]=O       97.5
C-H   [CH2]OC1COC(OC(C)=O)C1 + [H]  96.0
C-H   CO[C]1COC(OC(C)=O)C1 + [H]    95.8
C-H   COC1[CH]OC(OC(C)=O)C1 + [H]   95.2
C-C   COC1COC(O[C]=O)C1 + [CH3]     92.8
C-O   COC1C[CH]OC1 + CC([O])=O      90.3
C-O   C[O] + CC(=O)OC1C[CH]CO1      84.5
C-O   [CH3] + CC(=O)OC1CC([O])CO1   84.1

**COC(=O)c1ccc(C(=O)OC)[nH]1**

bond  radicals formed                       enthalpy of homolysis (kcal/mol)
C-H   COC(=O)c1[c]cc(C(=O)OC)[nH]1 + [H]    120.3
C-C   CO[C]=O + COC(=O)c1cc[c][nH]1         116.6
N-H   COC(=O)C1=CC=C(C(=O)OC)[N]1 + [H]     104.7
C-O   C[O] + COC(=O)c1ccc([C]=O)[nH]1       101.3
C-H   [CH2]OC(=O)c1ccc(C(=O)OC)[nH]1 + [H]  99.3
C-O   [CH3] + COC(=O)c1ccc(C([O])=O)[nH]1   89.7